Isomers (computed, gas phase, 298.15 K, machine-learned potential, ±0.3 kcal/mol)

**C9H13FO**

isomer: relative enthalpy (kcal/mol)
O=C1CC[C@H](C2CC2)C[C@H]1F: 0.0
O=C1CC[C@H](C2CC2)C[C@@H]1F: 0.5

**C14H16N6OS2**

O=C(Nc1nnncc1/N=C/c1ccsc1)[C@H]1CCCSCN1: 0.0
O=C(Nc1nnncc1/N=C\c1ccsc1)[C@H]1CCCSCN1: 1.7